Enthalpies of isomers (calculated, isolated molecules, 298.15 K)

C13H13NO (±3 kJ/mol)

isomer	relative enthalpy (kJ/mol)
CCc1ccc2ccc(C(C)=O)nc2c1	0.0
CC(=O)c1ccc2cccc(CN)c2c1	12.3
CC(C)c1ccc2ccc(C=O)cc2n1	17.3
CN(C)c1ccc2cccc(C=O)c2c1	71.1
CC(=O)c1c[nH]c2cc(C3CC3)ccc12	89.7
CC(=O)c1ccc2c(C3CC3)c[nH]c2c1	95.9
C=C(C)c1ccc(-c2ccc(N)cc2)o1	98.8
COCc1ccc(-c2ccncc2)cc1	103.5
OCc1ccc2ccc(C3CC3)nc2c1	106.6
COc1ccc2ccc(C3CC3)cc2n1	108.3
C=CCc1ccc(-c2ccc(N)cc2)o1	128.1
Nc1ccc(-c2ccc(C3CC3)o2)cc1	149.2

C10H12O2S (±1 kJ/mol)

isomer	relative enthalpy (kJ/mol)
C=C[C@H](OC/C=C\O)c1cccs1	0.0
C=C[C@H](OC/C=C/O)c1cccs1	7.2

C13H21N3O2S (±1.2 kJ/mol)

isomer	relative enthalpy (kJ/mol)
O=C(N[C@H]1CCC[C@@H]1O)[C@]12NCS[C@]13CC[C@H]3CN2	0.0
O=C(N[C@H]1CCC[C@H]1O)[C@]12NCS[C@]13CC[C@H]3CN2	14.0
O=C(N[C@H]1CCC[C@H]1O)[C@@]12NCS[C@@]13CC[C@@H]3CN2	14.9

C12H14O4 (±3 kJ/mol)

isomer	relative enthalpy (kJ/mol)
COC(=O)c1cc(C(=O)O)cc(C(C)C)c1	0.0
CC(=O)OCCc1cccc(OC(C)=O)c1	46.9
CCc1cc(OC(C)=O)cc(C(=O)OC)c1	48.2
CCO[C@H]1COc2cc(C(=O)OC)ccc21	149.4
CCOc1ccc(C=O)cc1C(=O)CCO	167.6

C10H10N2O4 (±1.1 kJ/mol)

isomer	relative enthalpy (kJ/mol)
O=C(CCO)/N=C/c1ccc([N+](=O)[O-])cc1	0.0
O=C(CCO)/N=C\c1ccc([N+](=O)[O-])cc1	13.1

C7H12N4O4S (±1.1 kJ/mol)

isomer	relative enthalpy (kJ/mol)
O=S(=O)(CCCO)Cn1cnnc1/C=N/O	0.0
O=S(=O)(CCCO)Cn1cnnc1/C=N\O	14.6

C12H17F2N5 (±3 kJ/mol)

isomer	relative enthalpy (kJ/mol)
FC(F)c1ncnnc1C[C@H]1C[C@H]2CCNC[C@H]2N1	0.0
C=C[C@H]1CC[C@H](N(C)c2ccnnn2)CN1C(F)F	97.4

C17H16 (±1.1 kJ/mol)

isomer	relative enthalpy (kJ/mol)
C=C(C)c1cccc(/C=C/c2ccccc2)c1	0.0
C=C(C)c1cccc(/C=C\c2ccccc2)c1	8.8